## Conformers (computed, isolated molecules, atoms numbered as in the SMILES, hydrogens last, ±0.1 kcal/mol)

### C=C[C@H](Cc1ccccc1)S/C=C/C(N)=O

conformer	shape	energy above the lowest (kcal/mol)
1	C1-C2-C3-C4 -124°; C2-C3-C4-C5 176°; C3-C4-C5-C6 106°; C2-C3-S11-C12 -60°; C3-S11-C12-C13 178°	0.00
2	C1-C2-C3-C4 6°; C2-C3-C4-C5 -179°; C3-C4-C5-C6 -69°; C2-C3-S11-C12 -149°; C3-S11-C12-C13 -152°	0.02
3	C1-C2-C3-C4 9°; C2-C3-C4-C5 174°; C3-C4-C5-C6 100°; C2-C3-S11-C12 -151°; C3-S11-C12-C13 -176°	0.13
4	C1-C2-C3-C4 -122°; C2-C3-C4-C5 -60°; C3-C4-C5-C6 -93°; C2-C3-S11-C12 -67°; C3-S11-C12-C13 -177°	0.25

### C=C[C@H](Cc1ccccc1)S/C=C\C(N)=O

conformer	shape	energy above the lowest (kcal/mol)
1	C1-C2-C3-C4 -126°; C2-C3-C4-C5 177°; C3-C4-C5-C6 105°; C2-C3-S11-C12 -63°; C3-S11-C12-C13 -159°	0.00
2	C1-C2-C3-C4 -125°; C2-C3-C4-C5 178°; C3-C4-C5-C6 108°; C2-C3-S11-C12 -63°; C3-S11-C12-C13 -155°	0.00
3	C1-C2-C3-C4 5°; C2-C3-C4-C5 179°; C3-C4-C5-C6 104°; C2-C3-S11-C12 -150°; C3-S11-C12-C13 -146°	0.23
4	C1-C2-C3-C4 -121°; C2-C3-C4-C5 68°; C3-C4-C5-C6 -97°; C2-C3-S11-C12 -59°; C3-S11-C12-C13 173°	0.34
5	C1-C2-C3-C4 -128°; C2-C3-C4-C5 166°; C3-C4-C5-C6 96°; C2-C3-S11-C12 -73°; C3-S11-C12-C13 -61°	0.44